Isomers, calculated (isolated molecules, 298.15 K)

C8H12O3 (±0.02 eV):

{"isomer": "C=C[C@H](OC)O/C=C\\[C@H]1CO1", "enthalpy_above_the_lowest_of_these_ev": 3.737}
{"isomer": "C=C[C@H](OC/C=C\\O)C(C)=O", "enthalpy_above_the_lowest_of_these_ev": 2.246}
{"isomer": "CC#CC[C@H](O)[C@H](O)C(C)=O", "enthalpy_above_the_lowest_of_these_ev": 2.117}
{"isomer": "C#CCC[C@H](C)OC(=O)CO", "enthalpy_above_the_lowest_of_these_ev": 1.993}
{"isomer": "CC[C@H](C=O)/C=C/C(=O)OC", "enthalpy_above_the_lowest_of_these_ev": 1.133}
{"isomer": "CC[C@H]1C[C@H](C(C)=O)C(=O)O1", "enthalpy_above_the_lowest_of_these_ev": 0.000}

C15H26F2N2O2S (±0.04 eV):

{"isomer": "CC(=O)N([C@H](C)[C@@H]1CCNCOCC1)[C@@H]1C[C@@H](S)[C@H]1C(F)F", "enthalpy_above_the_lowest_of_these_ev": 1.130}
{"isomer": "CC(C)[C@H]1CC[C@H]1NC(=O)[C@@]1(CO)CCC[C@](N)(C(F)F)S1", "enthalpy_above_the_lowest_of_these_ev": 0.000}

C11H17BrN6OS (±0.013 eV):

{"isomer": "N[C@H](NC(=O)[C@H]1CCC[C@@H]2SC[C@H]2C1)n1nnc(Br)n1", "enthalpy_above_the_lowest_of_these_ev": 0.086}
{"isomer": "N[C@H](NC(=O)[C@H]1CCC[C@H]2SC[C@@H]2C1)n1nnc(Br)n1", "enthalpy_above_the_lowest_of_these_ev": 0.053}
{"isomer": "N[C@H](NC(=O)[C@H]1CCC[C@H]2SC[C@H]2C1)n1nnc(Br)n1", "enthalpy_above_the_lowest_of_these_ev": 0.011}
{"isomer": "N[C@H](NC(=O)[C@H]1CCC[C@@H]2SC[C@@H]2C1)n1nnc(Br)n1", "enthalpy_above_the_lowest_of_these_ev": 0.000}